Enthalpies of isomers (calculated, gas phase, 298.15 K)

C9H13NS (±0.2 kcal/mol):

isomer: relative enthalpy (kcal/mol)
NC[C@H]1CC[C@H]1c1cccs1: 1.1
NC[C@H]1CC[C@@H]1c1cccs1: 0.0

C12H13NO (±0.2 kcal/mol):

C=C[C@H](C=O)/C=C\c1ccc(N)cc1: 1.4
C=C[C@H](C=O)/C=C/c1ccc(N)cc1: 0.0

C14H27N2PS (±0.3 kcal/mol):

CP(C)[C@H]1CC[C@H]2[C@H](NC3CSC3)CCN[C@H]2C1: 7.3
CP(C)[C@H]1CC[C@H]2[C@H](C1)NCC[C@@H]2NC1CSC1: 1.8
CP(C)[C@H]1CC[C@H]2[C@@H](C1)NCC[C@@H]2NC1CSC1: 0.8
CP(C)[C@H]1CC[C@H]2[C@@H](C1)NCC[C@H]2NC1CSC1: 0.0

C5H8N2O3 (±0.5 kcal/mol):

COCNC(=O)OCC#N: 41.0
CCCC(=O)/N=C\[N+](=O)[O-]: 105.1
COCOC(=O)[C@H](N)C#N: 49.0
N[C@H]1CC(=O)N(C(=O)O)C1: 0.0
C=CNC(=O)NOC(C)=O: 55.3
CC(=O)/C(CC(N)=O)=N/O: 50.9
C=CN(NC(C)=O)C(=O)O: 36.8
CC(=O)CC(=O)O/N=C\N: 55.6
CCOCOc1nnco1: 67.6
N/C=N\OC(=O)C[C@H]1CO1: 84.5
NN1C[C@H](C(=O)O)CC1=O: 26.8
CC(=O)NCC(=O)/N=C\O: 17.2

C11H9BN4O4 (±0.3 kcal/mol):

O=[N+]([O-])c1ncc(B(O)O)cc1/N=N\c1ccccc1: 10.0
O=[N+]([O-])c1ncc(B(O)O)cc1/N=N/c1ccccc1: 0.0

C8H7NO2 (±0.5 kcal/mol):

CC(=O)c1cccc(C=O)n1: 0.0
O=C=NCOc1ccccc1: 4.3
CC#Cc1cccn1C(=O)O: 20.9
CC#C[C@H]1COC(=O)[C@@H]1C#N: 36.5

C13H26N2 (±0.2 kcal/mol):

CC(C)(C)[C@]1(CC[C@@H]2CCN2)CCCN1: 0.0
CC(C)(C)[C@]1(CC[C@H]2CCN2)CCCN1: 0.1

C9H7NOS (±0.5 kcal/mol):

NC(=O)c1csc2ccccc12: 0.0
N#Cc1ccc([C@H]2O[C@@H]2S)cc1: 51.9